Enthalpies of isomers, calculated (isolated molecules, 298.15 K, ±0.2 kcal/mol):

C14H24ClNO4S

isomer: relative enthalpy (kcal/mol)
NS(=O)(=O)[C@]12CCCCO[C@]1(CO[C@@H]1C[C@@H](Cl)C1)CCC2: 7.8
NS(=O)(=O)[C@]12CCCCO[C@]1(CO[C@@H]1C[C@H](Cl)C1)CCC2: 7.4
NS(=O)(=O)[C@]12CCCCO[C@@]1(CO[C@@H]1C[C@@H](Cl)C1)CCC2: 1.5
NS(=O)(=O)[C@]12CCCCO[C@@]1(CO[C@@H]1C[C@H](Cl)C1)CCC2: 0.0

C6H7F3O4

COC(=O)CO/C=C/OC(F)(F)F: 0.5
COC(=O)CO/C=C\OC(F)(F)F: 0.0

C12H20O2

CC(C)(C)[C@H]1COC(=O)[C@H]1C1CCC1: 3.7
CC(C)(C)[C@H]1COC(=O)[C@@H]1C1CCC1: 0.0